Reaction thermochemistry (computed, isolated molecules, 298.15 K, from a machine-learned potential, ±5 kJ/mol):

reaction	type	heat of reaction (kJ/mol)	ΔG (kJ/mol)
CP(CS(N)(=O)=O)c1cc(NCN)ccc1OC(F)(F)F + O[N+](=O)[O-] -> CP(CS(N)(=O)=O)c1cc(NCN)c([N+](=O)[O-])cc1OC(F)(F)F + O	nitration of the aromatic ring with nitric acid	-120	-117
CP(CS(N)(=O)=O)c1cc(NCN)ccc1OC(F)(F)F + O[N+](=O)[O-] -> CP(CS(N)(=O)=O)c1cc(NCN)cc([N+](=O)[O-])c1OC(F)(F)F + O	nitration of the aromatic ring with nitric acid	-101	-89
CP(c1c(N)c(NN)nn1C(=O)OCC(N)=O)C(S)[N+](=O)[O-] + O -> CP(c1c(N)c(NN)nn1C(=O)O)C(S)[N+](=O)[O-] + NC(=O)CO	hydrolysis of the C(=O)-O bond	-11	-20
CP(c1c(N)c(NN)nn1C(=O)OCC(N)=O)C(S)[N+](=O)[O-] + ClCl -> CP(c1c(N)c(NN)nn1C(=O)OCC(N)=O)C(S)(Cl)[N+](=O)[O-] + Cl	chlorination of a saturated carbon	-74	-69
CP(c1ccc2nn[nH]c2c1)C(O)[Si](C)(C)C(Br)[N+](=O)[O-] + N -> CP(c1ccc2nn[nH]c2c1)C(O)[Si](C)(C)C(N)[N+](=O)[O-] + Br	exchange of bromine for amino	-11	-10
CP(c1ccc2nn[nH]c2c1)C(O)[Si](C)(C)C(Br)[N+](=O)[O-] + ClCl -> CP(c1cc(Cl)c2nn[nH]c2c1)C(O)[Si](C)(C)C(Br)[N+](=O)[O-] + Cl	chlorination of the aromatic ring	-107	-105
CP(n1nnnc1Cl)C(C#Cc1cc(Br)cnn1)(NN)C(=O)O + C -> CC(=O)O + CP(C(C#Cc1cc(Br)cnn1)NN)n1nnnc1Cl	exchange of groups with methane	16	-1
CP(n1nnnc1Cl)C(C#Cc1cc(Br)cnn1)(NN)C(=O)O + [H][H] -> CP(n1nnnc1Cl)C(C=Cc1cc(Br)cnn1)(NN)C(=O)O	hydrogenation of the C#C bond to C=C	-172	-136
CS(=O)(=O)C(=CC=NO)ONc1nnns1 + [H][H] -> CS(=O)(=O)C(=CCNO)ONc1nnns1	hydrogenation of the C=N bond	-48	-13
CS(=O)(=O)C(=CC=NO)ONc1nnns1 + Cl -> CS(=O)(=O)C(Cl)(CC=NO)ONc1nnns1	addition of hydrogen chloride to the C=C bond	-47	1
CS(=O)(=O)C(=O)c1nccc(F)n1 + O[N+](=O)[O-] -> CS(=O)(=O)C(=O)c1ncc([N+](=O)[O-])c(F)n1 + O	nitration of the aromatic ring with nitric acid	-74	-68
CS(=O)(=O)C(=O)c1nccc(F)n1 + ClCl -> CS(=O)(=O)C(=O)c1nc(F)cc(Cl)n1 + Cl	chlorination of the aromatic ring	-120	-117